Calculated bond lengths and angles (isolated molecules, atoms numbered as in the SMILES, hydrogens last)

C=CCCNC(=O)[C@@H](N)[S@@](C)=O

bond: length (Å)
C1=C2: 1.332
C2-C3: 1.495
C3-C4: 1.529
C4-N5: 1.451
N5-C6: 1.340
C6=O7: 1.224
C6-C8: 1.530
C8-N9: 1.434
C8-S10: 1.847
S10-C11: 1.794
S10=O12: 1.495
C1-H13: 1.080
C1-H14: 1.082
C2-H15: 1.086
C3-H16: 1.093
C3-H17: 1.090
C4-H18: 1.089
C4-H19: 1.090
N5-H20: 1.015
C8-H21: 1.092
N9-H22: 1.015
N9-H23: 1.007
C11-H24: 1.087
C11-H25: 1.086
C11-H26: 1.088

angle: value (degrees)
C1-C2-C3: 124.2
C2-C3-C4: 112.5
C3-C4-N5: 112.3
C4-N5-C6: 121.0
N5-C6-O7: 124.5
N5-C6-C8: 115.3
O7-C6-C8: 120.2
C6-C8-N9: 110.9
C6-C8-S10: 112.3
N9-C8-S10: 107.7
C8-S10-C11: 97.2
C8-S10-O12: 107.2
C11-S10-O12: 107.1

C=CCCNC(=O)[C@@H](N)c1cccs1

bond: length (Å)
C1=C2: 1.333
C2-C3: 1.498
C3-C4: 1.525
C4-N5: 1.448
N5-C6: 1.345
C6=O7: 1.221
C6-C8: 1.539
C8-N9: 1.453
C8-C10: 1.497
C10:C11: 1.370
C11:C12: 1.422
C12:C13: 1.366
C13:S14: 1.713
S14:C10: 1.719
C1-H15: 1.083
C1-H16: 1.080
C2-H17: 1.085
C3-H18: 1.091
C3-H19: 1.091
C4-H20: 1.088
C4-H21: 1.093
N5-H22: 1.008
C8-H23: 1.099
N9-H24: 1.010
N9-H25: 1.013
C11-H26: 1.081
C12-H27: 1.079
C13-H28: 1.077

angle: value (degrees)
C1-C2-C3: 124.4
C2-C3-C4: 111.4
C3-C4-N5: 109.4
C4-N5-C6: 121.5
N5-C6-O7: 123.5
N5-C6-C8: 116.4
O7-C6-C8: 120.0
C6-C8-N9: 106.5
C6-C8-C10: 114.1
N9-C8-C10: 110.8
C8-C10-C11: 128.2
C8-C10-S14: 120.5
C11-C10-S14: 111.2
C10-C11-C12: 112.9

C=CCNC(=O)[C@@H](N)C1CC1

bond: length (Å)
C1=C2: 1.331
C2-C3: 1.498
C3-N4: 1.448
N4-C5: 1.351
C5=O6: 1.221
C5-C7: 1.527
C7-N8: 1.463
C7-C9: 1.506
C9-C10: 1.495
C10-C11: 1.505
C11-C9: 1.506
C1-H12: 1.083
C1-H13: 1.080
C2-H14: 1.084
C3-H15: 1.089
C3-H16: 1.091
N4-H17: 1.008
C7-H18: 1.095
N8-H19: 1.012
N8-H20: 1.012
C9-H21: 1.082
C10-H22: 1.079
C10-H23: 1.079
C11-H24: 1.079
C11-H25: 1.081

angle: value (degrees)
C1-C2-C3: 123.8
C2-C3-N4: 111.6
C3-N4-C5: 122.6
N4-C5-O6: 124.5
N4-C5-C7: 114.5
O6-C5-C7: 120.9
C5-C7-N8: 111.4
C5-C7-C9: 109.0
N8-C7-C9: 109.1
C7-C9-C10: 119.2
C7-C9-C11: 118.6
C10-C9-C11: 60.2
C9-C10-C11: 60.2
C10-C11-C9: 59.6

C=CCNC(=O)[C@@H](N)[C@@H]1CO1

bond: length (Å)
C1=C2: 1.330
C2-C3: 1.502
C3-N4: 1.441
N4-C5: 1.349
C5=O6: 1.220
C5-C7: 1.526
C7-N8: 1.456
C7-C9: 1.514
C9-C10: 1.460
C10-O11: 1.439
O11-C9: 1.426
C1-H12: 1.080
C1-H13: 1.082
C2-H14: 1.084
C3-H15: 1.090
C3-H16: 1.091
N4-H17: 1.008
C7-H18: 1.094
N8-H19: 1.011
N8-H20: 1.014
C9-H21: 1.082
C10-H22: 1.082
C10-H23: 1.082

angle: value (degrees)
C1-C2-C3: 125.4
C2-C3-N4: 114.1
C3-N4-C5: 121.9
N4-C5-O6: 124.8
N4-C5-C7: 114.8
O6-C5-C7: 120.4
C5-C7-N8: 113.0
C5-C7-C9: 106.5
N8-C7-C9: 110.1
C7-C9-C10: 122.0
C7-C9-O11: 115.9
C10-C9-O11: 59.8
C9-C10-O11: 58.9
C10-O11-C9: 61.3

C=CCNC(=O)[C@@H](N)C=C

bond: length (Å)
C1=C2: 1.331
C2-C3: 1.498
C3-N4: 1.449
N4-C5: 1.349
C5=O6: 1.220
C5-C7: 1.536
C7-N8: 1.457
C7-C9: 1.506
C9=C10: 1.331
C1-H11: 1.080
C1-H12: 1.082
C2-H13: 1.084
C3-H14: 1.089
C3-H15: 1.090
N4-H16: 1.008
C7-H17: 1.095
N8-H18: 1.010
N8-H19: 1.013
C9-H20: 1.082
C10-H21: 1.080
C10-H22: 1.082

angle: value (degrees)
C1-C2-C3: 123.6
C2-C3-N4: 111.7
C3-N4-C5: 122.3
N4-C5-O6: 124.5
N4-C5-C7: 114.7
O6-C5-C7: 120.8
C5-C7-N8: 111.8
C5-C7-C9: 109.1
N8-C7-C9: 116.4
C7-C9-C10: 124.6